# Calculated reaction energies (gas phase, 298.15 K, from a machine-learned potential, ±3 kJ/mol)

reaction,type,heat of reaction (kJ/mol),Gibbs energy of reaction (kJ/mol),log10 K
OCCc1cccc(S)c1 + O[N+](=O)[O-] ⇌ O=[N+]([O-])c1ccc(CCO)cc1S + O,nitration of the aromatic ring with nitric acid,-114,-106,18.5